Calculated positions (Å), a relaxed molecule. Atoms in no particular order

atom x y z
C1 1.330 0.162 -1.018
C2 -0.847 -0.365 2.605
H3 -0.173 -0.405 3.453
C4 -0.712 -0.027 0.306
C5 1.295 0.425 -3.258
H6 -1.544 0.463 2.731
H7 -1.392 -1.305 2.524
N8 1.996 0.298 -2.119
H9 1.926 0.059 -0.118
H10 -0.717 0.236 -1.766
C11 -0.102 0.132 -0.884
N12 0.769 0.538 -4.289
O13 -0.033 -0.161 1.453
H14 -1.793 -0.050 0.383

Bonds of each atom but hydrogen, with their lengths:
C1: N8 1.294, H9 1.084, C11 1.439
C2: H3 1.084, H6 1.090, H7 1.090, O13 1.425
C4: C11 1.347, O13 1.340, H14 1.084
C5: N8 1.343, N12 1.163
N8: C1 1.294, C5 1.343
C11: C1 1.439, C4 1.347, H10 1.080
N12: C5 1.163
O13: C2 1.425, C4 1.340

Double bonds: C1=N8, C4=C11
Triple bond: C5#N12

SMILES: CO/C=C\C=N/C#N

Atoms in the order of the SMILES: C2, O13, C4, C11, C1, N8, C5, N12